Calculated vibrations of CC(C)C/C=C\C1CC1, C9H16 (gas phase, harmonic)

Frequencies (harmonic, cm-1): 31, 56, 66, 166, 204, 231, 262, 286, 308, 364, 401, 437, 548, 576, 743, 776, 830, 845, 856, 911, 919, 932, 947, 969, 979, 993, 1027, 1051, 1075, 1112, 1130, 1149, 1200, 1204, 1204, 1224, 1262, 1294, 1305, 1350, 1371, 1377, 1405, 1420, 1462, 1474, 1489, 1495, 1502, 1509, 1512, 1516, 1711, 3013, 3023, 3024, 3028, 3072, 3094, 3099, 3108, 3117, 3126, 3143, 3148, 3152, 3190, 3230, 3244
Zero-point energy: 599.8 kJ/mol
Entropy at 298.15 K (vibrations below 60 cm^-1 counted as 60): 421.4 J/(mol K)
Rotational constants (GHz): 3.343, 0.751, 0.692